**Bonds broken and formed, calculated (gas phase, 298.15 K, bond dissociation enthalpies in kcal/mol, ±0.6 kcal/mol)**

CCCC(=O)OCS(C)(=O)=O + hydrogen chloride, Cl → CS(=O)(=O)COC(=O)CCCl + methane, C; broken C-C in CCCC(=O)OCS(C)(=O)=O 90.1, Cl-H in hydrogen chloride, Cl 103.0; formed C-Cl in CS(=O)(=O)COC(=O)CCCl 84.6, C-H in methane, C 104.7; ΔH 193.1 - 189.3 = 3.8 kcal/mol

CSCC(=O)C=CCN(C)C + hydrogen peroxide, OO → CN(C)CC=CO + CSCC(=O)O; broken C-C in CSCC(=O)C=CCN(C)C 97.6, O-O in hydrogen peroxide, OO 50.1; formed C-O in CN(C)CC=CO 114.6, C-O in CSCC(=O)O 108.4; ΔH 147.7 - 223.0 = -75.3 kcal/mol

CC(=O)OCOC(=O)C(O)c1ccccc1 + methane, C → CC(=O)OCOC(=O)C(C)O + benzene, c1ccccc1; broken C-C in CC(=O)OCOC(=O)C(O)c1ccccc1 89.9, C-H in methane, C 104.7; formed C-C in CC(=O)OCOC(=O)C(C)O 77.1, C-H in benzene, c1ccccc1 112.6; ΔH 194.6 - 189.7 = 4.9 kcal/mol